Calculated proton affinities (gas phase, 298.15 K, machine-learned potential, ±0.5 kcal/mol):

N#CC(F)c1csnn1:

ion formed,atom,proton affinity (kcal/mol)
N#CC(F)c1csn[nH+]1,N,195.7
N#CC(F)c1cs[nH+]n1,N,190.6
[NH+]#CC(F)c1csnn1,N,180.4

CS(=O)C(C#N)CBr:

ion formed,atom,proton affinity (kcal/mol)
CS(=[OH+])C(C#N)CBr,O,199.5
CS(=O)C(C#[NH+])CBr,N,185.6

COC(C)F:

ion formed,atom,proton affinity (kcal/mol)
C[OH+]C(C)F,O,183.8

C=CC(C)=O:

ion formed,atom,proton affinity (kcal/mol)
C=CC(C)=[OH+],O,198.0

CN(C)CCOC=O:

ion formed,atom,proton affinity (kcal/mol)
C[NH+](C)CCOC=O,N,231.9

Cn1nnc(C(F)F)n1:

ion formed,atom,proton affinity (kcal/mol)
Cn1n[nH+]c(C(F)F)n1,N,201.4
Cn1nnc(C(F)F)[nH+]1,N,186.5
Cn1nc(C(F)F)n[nH+]1,N,185.7

CSN1CCC(O)C1:

ion formed,atom,proton affinity (kcal/mol)
CS[NH+]1CCC(O)C1,N,224.1
C[SH+]N1CCC(O)C1,S,209.9